# Isomers (calculated, gas phase, 298.15 K)

## C13H15N (±0.6 kcal/mol)

| isomer | enthalpy above the lowest of these (kcal/mol) |
| --- | --- |
| CC(C)c1ccc2cccc(N)c2c1 | 0.0 |
| C=Cc1cc2cccc(C(C)C)c2[nH]1 | 15.8 |
| C=Cc1cccc2cc(C(C)C)[nH]c12 | 16.1 |
| CCc1cc2cccc(C3CC3)c2[nH]1 | 24.5 |
| CCc1cccc2cc(C3CC3)[nH]c12 | 25.0 |

## C15H23N3O3S (±0.3 kcal/mol)

| isomer | enthalpy above the lowest of these (kcal/mol) |
| --- | --- |
| O=S(=O)(Nc1ncco1)[C@]12CCNC[C@H]1[C@@H]1CCC[C@H]1CC2 | 0.0 |
| O=S(=O)(Nc1ncco1)[C@]12CCNC[C@@H]1[C@H]1CCC[C@@H]1CC2 | 2.9 |
| O=S(=O)(Nc1ncco1)[C@]12CCNC[C@@H]1[C@H]1CCC[C@H]1CC2 | 3.3 |
| O=S(=O)(Nc1ncco1)[C@]12CCNC[C@H]1[C@H]1CCC[C@H]1CC2 | 3.7 |

## C15H24N4O3S2 (±0.3 kcal/mol)

| isomer | enthalpy above the lowest of these (kcal/mol) |
| --- | --- |
| NCc1nc(S[C@]23CC[C@H]2CC[C@@H]2C[C@H](S(N)(=O)=O)C[C@H]2C3)no1 | 0.0 |
| NCc1nc(S[C@]23CC[C@H]2CC[C@H]2C[C@H](S(N)(=O)=O)C[C@H]2C3)no1 | 3.5 |
| NCc1nc(S[C@]23CC[C@H]2CC[C@@H]2C[C@@H](S(N)(=O)=O)C[C@@H]2C3)no1 | 3.6 |
| NCc1nc(S[C@]23CC[C@@H]2CC[C@H]2C[C@H](S(N)(=O)=O)C[C@H]2C3)no1 | 6.7 |

## C6H8N2O5 (±0.2 kcal/mol)

| isomer | enthalpy above the lowest of these (kcal/mol) |
| --- | --- |
| CC(=O)N/C(O)=C\C(=O)C[N+](=O)[O-] | 0.0 |
| CC(=O)N/C(O)=C/C(=O)C[N+](=O)[O-] | 2.3 |

## C3H7FN2 (±0.3 kcal/mol)

| isomer | enthalpy above the lowest of these (kcal/mol) |
| --- | --- |
| N=C(F)CCN | 0.0 |
| N=C(CN)CF | 10.3 |
| N[C@H]1N[C@@H]1CF | 25.0 |
| C/N=N/CCF | 32.0 |

## C8H15NO4S (±0.6 kcal/mol)

| isomer | enthalpy above the lowest of these (kcal/mol) |
| --- | --- |
| NS(=O)(=O)[C@H]1CC[C@@H]2CCOC[C@H]2O1 | 0.0 |
| CS(=O)(=O)[C@H]1CCO[C@H](/C=N\O)CC1 | 40.7 |

## C13H13FO3 (±0.3 kcal/mol)

| isomer | enthalpy above the lowest of these (kcal/mol) |
| --- | --- |
| COC(=O)[C@H]1CC[C@@H](c2ccc(F)cc2)C1=O | 0.0 |
| COC(=O)[C@H]1CC[C@H](c2ccc(F)cc2)C1=O | 0.2 |

## C5H9NO2S (±0.19 kcal/mol)

| isomer | enthalpy above the lowest of these (kcal/mol) |
| --- | --- |
| CCCC(=O)O/N=C\S | 0.0 |
| CCCC(=O)O/N=C/S | 2.6 |